## Geometry, computed (isolated molecules, Å, at the energy minimum)

### COc1cccc(C(=O)OCC(N)=O)c1, C10H11NO4

26
C10H11NO4
C 1.524 1.194 0.284
H 3.776 -0.742 1.937
O 1.960 -2.467 2.187
N -2.372 0.552 -3.001
O -2.491 2.705 -3.704
H 1.429 2.148 -0.210
C 0.538 -0.913 0.982
C -0.875 0.677 -0.248
C 1.747 -1.288 1.552
H -0.334 -1.546 1.005
H -2.569 0.213 -3.924
H -2.389 -0.070 -2.211
H 1.221 -4.226 2.807
C 0.859 -3.353 2.276
H -2.937 2.007 -0.741
C -2.343 1.891 -2.814
C -2.118 2.343 -1.375
H 0.510 -3.647 1.285
H 0.035 -2.902 2.831
C 2.846 -0.425 1.488
O -0.872 1.881 -0.833
H -2.051 3.424 -1.381
O -1.847 -0.047 -0.220
H 3.587 1.460 0.816
C 0.438 0.331 0.350
C 2.731 0.802 0.860

Rotational constants (GHz): 1.400, 0.278, 0.245

### COC(=O)[C@@H]1C(=O)OC[C@H]1Br, C6H7BrO4

18
C6H7BrO4
C -2.452 -1.705 -1.300
H -0.618 0.513 1.266
C -0.507 -0.728 -0.481
O -0.515 2.133 -1.133
C 1.472 0.070 0.891
O 1.372 2.254 0.071
H -3.515 -1.634 -1.103
H 2.016 -0.473 0.123
H 1.750 1.871 2.068
H -2.088 -2.712 -1.117
C 0.220 1.661 -0.324
Br 1.594 -0.991 2.498
C 0.058 0.335 0.429
O -1.833 -0.783 -0.390
H -2.228 -1.418 -2.324
O 0.166 -1.414 -1.205
H 3.090 1.548 0.940
C 2.018 1.475 1.089

Rotational constants (GHz): 1.040, 0.586, 0.409